## Reaction energies (computed, isolated molecules, 298.15 K, ±0.03 eV)

| reaction | type | heat of reaction (eV) | Gibbs energy of reaction (eV) | log10 K |
| --- | --- | --- | --- | --- |
| COCC=CCC(=O)OC + chlorine (ClCl) = COC(=O)CC=CC(Cl)OC + hydrogen chloride (Cl) | chlorination of a saturated carbon | -1.476 | -1.450 | 24.5 |
| COCC=CCC(=O)OC + hydrogen chloride (Cl) = COCCC(Cl)CC(=O)OC | addition of hydrogen chloride to the C=C bond | -0.727 | -0.250 | 4.2 |
| COCC=CCC(=O)OC + chlorine (ClCl) = COC(=O)CC=CCOCCl + hydrogen chloride (Cl) | chlorination of a saturated carbon | -1.410 | -1.361 | 23.0 |
| COCC=CCC(=O)OC + methane (C) = CC=CCOC + methyl acetate (COC(C)=O) | exchange of groups with methane | 0.069 | -0.058 | 1.0 |
| COCC=CCC(C)(C)C + hydrogen chloride (Cl) = COCC(Cl)CCC(C)(C)C | addition of hydrogen chloride to the C=C bond | -0.668 | -0.197 | 3.3 |
| COCC=CCC(C)(C)C + hydrogen bromide (Br) = COCC(Br)CCC(C)(C)C | addition of hydrogen bromide to the C=C bond | -0.738 | -0.247 | 4.2 |
| COCC=CCC(C)(C)C + bromine (BrBr) = COCC(Br)C(Br)CC(C)(C)C | addition of bromine to the C=C bond | -1.197 | -0.665 | 11.2 |
| COCC=CCC(C)(C)C + methane (C) = C=CCOC + CCC(C)(C)C | exchange of groups with methane | 0.264 | 0.171 | -2.9 |
| COCC=CCC(C)C + hydrogen chloride (Cl) = COCCC(Cl)CC(C)C | addition of hydrogen chloride to the C=C bond | -0.675 | -0.192 | 3.2 |
| COCC=CCC(C)C + chlorine (ClCl) = COCC=CC(Cl)C(C)C + hydrogen chloride (Cl) | chlorination of a saturated carbon | -1.312 | -1.289 | 21.8 |
| COCC=CCC(C)C + hydrogen bromide (Br) = COCCC(Br)CC(C)C | addition of hydrogen bromide to the C=C bond | -0.778 | -0.305 | 5.1 |
| COCC=CCC(C)C + hydrogen chloride (Cl) = COCC(Cl)CCC(C)C | addition of hydrogen chloride to the C=C bond | -0.657 | -0.172 | 2.9 |